Calculated reaction thermochemistry (isolated molecules, 298.15 K, from a machine-learned potential, ±0.04 eV)

| reaction | reaction enthalpy (eV) | ΔG (eV) |
| --- | --- | --- |
| COC(=O)c1ccc2cc(NC(C)=O)oc2c1 + O → CC(=O)O + COC(=O)c1ccc2cc(N)oc2c1 | 0.048 | -0.019 |
| COC(=O)c1ccc2cc(NC(C)=O)oc2c1 + ClCl → COC(=O)c1ccc2c(Cl)c(NC(C)=O)oc2c1 + Cl | -1.010 | -0.973 |
| COC(=O)c1ccc2cc(NC(C)=O)oc2c1 + C → CC + COC(=O)c1ccc2cc(NC=O)oc2c1 | 0.401 | 0.393 |
| COC(=O)c1ccc2cc(NC(C)=O)oc2c1 + ClCl → CC(=O)Nc1cc2ccc(C(=O)OCCl)cc2o1 + Cl | -1.231 | -1.189 |
| COC(=O)c1ccc2cc(NC(C)=O)oc2c1 + O[N+](=O)[O-] → COC(=O)c1cc2oc(NC(C)=O)cc2cc1[N+](=O)[O-] + O | -1.023 | -0.963 |
| COC(=O)c1ccc2cc(NC(C)=O)oc2c1 + O → CC(=O)Nc1cc2ccc(C(=O)O)cc2o1 + CO | 0.208 | 0.152 |
| COC(=O)c1ccc2cc(NC(C)=O)oc2c1 + C → CC(=O)Nc1cc2ccc(C)cc2o1 + COC=O | 0.480 | 0.345 |
| COC(=O)c1ccc2cc(NC(C)=O)oc2c1 + ClCl → COC(=O)c1ccc2cc(NC(=O)CCl)oc2c1 + Cl | -1.137 | -1.084 |
| COC(=O)c1ccc2cc(O)oc2c1 + O[N+](=O)[O-] → COC(=O)c1cc2oc(O)cc2cc1[N+](=O)[O-] + O | -1.016 | -0.957 |
| COC(=O)c1ccc2cc(O)oc2c1 + ClCl → COC(=O)c1cc(Cl)c2cc(O)oc2c1 + Cl | -1.263 | -1.242 |
| COC(=O)c1ccc2cc(O)oc2c1 + O[N+](=O)[O-] → COC(=O)c1ccc2c([N+](=O)[O-])c(O)oc2c1 + O | -1.477 | -1.381 |
| COC(=O)c1ccc2cc(O)oc2c1 + O → CO + O=C(O)c1ccc2cc(O)oc2c1 | 0.209 | 0.154 |
| COC(=O)c1ccc2cc(O)oc2c1 + ClCl → O=C(OCCl)c1ccc2cc(O)oc2c1 + Cl | -1.171 | -1.155 |
| COC(=O)c1ccc2cc(O)oc2c1 + ClCl → COC(=O)c1ccc2c(Cl)c(O)oc2c1 + Cl | -1.120 | -1.098 |
| COC(=O)c1ccc2cc(O)oc2c1 + C → COC=O + Cc1ccc2cc(O)oc2c1 | 0.485 | 0.355 |
| COC(=O)c1ccc2cc(S)oc2c1 + ClCl → O=C(OCCl)c1ccc2cc(S)oc2c1 + Cl | -1.222 | -1.182 |
| COC(=O)c1ccc2cc(S)oc2c1 + O[N+](=O)[O-] → COC(=O)c1ccc2cc(S)oc2c1[N+](=O)[O-] + O | -0.851 | -0.790 |
| COC(=O)c1ccc2cc(S)oc2c1 + ClCl → COC(=O)c1ccc2cc(S)oc2c1Cl + Cl | -0.965 | -0.937 |
| COC(=O)c1ccc2cc(S)oc2c1 + O → CO + O=C(O)c1ccc2cc(S)oc2c1 | 0.214 | 0.162 |
| COC(=O)c1ccc2cc(S)oc2c1 + C → COC=O + Cc1ccc2cc(S)oc2c1 | 0.446 | 0.324 |
| COC(=O)c1ccc2cc(S)oc2c1 + O[N+](=O)[O-] → COC(=O)c1cc([N+](=O)[O-])c2cc(S)oc2c1 + O | -1.277 | -1.214 |
| COC(=O)c1ccc2cc(S)oc2c1 + ClCl → COC(=O)c1cc2oc(S)cc2cc1Cl + Cl | -0.994 | -0.970 |
| COC(=O)c1ccc2cc(SC)oc2c1 + ClCl → COC(=O)c1ccc2cc(SCCl)oc2c1 + Cl | -1.141 | -1.109 |
| COC(=O)c1ccc2cc(SC)oc2c1 + C → COC=O + CSc1cc2ccc(C)cc2o1 | 0.449 | 0.305 |
| COC(=O)c1ccc2cc(SC)oc2c1 + O → CO + CSc1cc2ccc(C(=O)O)cc2o1 | 0.211 | 0.157 |
| COC(=O)c1ccc2cc(SC)oc2c1 + ClCl → CSc1cc2ccc(C(=O)OCCl)cc2o1 + Cl | -1.169 | -1.148 |
| COC(=O)c1ccc2cc(SC)oc2c1 + O[N+](=O)[O-] → COC(=O)c1cc([N+](=O)[O-])c2cc(SC)oc2c1 + O | -1.322 | -1.255 |
| COC(=O)c1ccc2cc(SC)oc2c1 + OO → COC(=O)c1ccc2cc(S(C)=O)oc2c1 + O | -2.033 | -1.974 |
| COC(=O)c1ccc2cc(SC)oc2c1 + O[N+](=O)[O-] → COC(=O)c1cc2oc(SC)cc2cc1[N+](=O)[O-] + O | -0.987 | -0.936 |
| COC(=O)c1ccc2cc(SC)oc2c1 + ClCl → COC(=O)c1cc2oc(SC)cc2cc1Cl + Cl | -1.002 | -0.979 |
| COC(=O)c1ccc2cc([N+](=O)[O-])oc2c1 + ClCl → COC(=O)c1ccc2c(Cl)c([N+](=O)[O-])oc2c1 + Cl | -1.008 | -0.986 |
| COC(=O)c1ccc2cc([N+](=O)[O-])oc2c1 + O[N+](=O)[O-] → COC(=O)c1ccc2cc([N+](=O)[O-])oc2c1[N+](=O)[O-] + O | -0.757 | -0.697 |
| COC(=O)c1ccc2cc([N+](=O)[O-])oc2c1 + O → CO + O=C(O)c1ccc2cc([N+](=O)[O-])oc2c1 | 0.226 | 0.173 |
| COC(=O)c1ccc2cc([N+](=O)[O-])oc2c1 + C → COC=O + Cc1ccc2cc([N+](=O)[O-])oc2c1 | 0.393 | 0.267 |
| COC(=O)c1ccc2cc([N+](=O)[O-])oc2c1 + ClCl → O=C(OCCl)c1ccc2cc([N+](=O)[O-])oc2c1 + Cl | -1.203 | -1.161 |
| COC(=O)c1ccc2cc([N+](=O)[O-])oc2c1 + O[N+](=O)[O-] → COC(=O)c1cc2oc([N+](=O)[O-])cc2cc1[N+](=O)[O-] + O | -0.940 | -0.876 |
| COC(=O)c1ccc2cc([N+](=O)[O-])oc2c1 + ClCl → COC(=O)c1ccc2cc([N+](=O)[O-])oc2c1Cl + Cl | -0.932 | -0.905 |
| COC(=O)c1ccc2cc([N+](=O)[O-])oc2c1 + 3 [H][H] → COC(=O)c1ccc2cc(N)oc2c1 + 2 O | -5.146 | -5.004 |
| COC(=O)c1ccc2ccoc2c1 + ClCl → COC(=O)c1ccc2ccoc2c1Cl + Cl | -0.968 | -0.942 |
| COC(=O)c1ccc2ccoc2c1 + C → COC=O + Cc1ccc2ccoc2c1 | 0.455 | 0.332 |
| COC(=O)c1ccc2ccoc2c1 + O[N+](=O)[O-] → COC(=O)c1ccc2cc([N+](=O)[O-])oc2c1 + O | -1.038 | -0.982 |
| COC(=O)c1ccc2ccoc2c1 + O → CO + O=C(O)c1ccc2ccoc2c1 | 0.212 | 0.160 |
| COC(=O)c1ccc2ccoc2c1 + ClCl → O=C(OCCl)c1ccc2ccoc2c1 + Cl | -1.166 | -1.146 |
| COC(=O)c1ccc2ccoc2c1 + O[N+](=O)[O-] → COC(=O)c1ccc2ccoc2c1[N+](=O)[O-] + O | -0.856 | -0.799 |
| COC(=O)c1ccc2ccoc2c1 + ClCl → COC(=O)c1cc2occc2cc1Cl + Cl | -0.997 | -0.972 |
| COc1cc2ccc(Br)cc2o1 + O[N+](=O)[O-] → COc1cc2c([N+](=O)[O-])cc(Br)cc2o1 + O | -1.313 | -1.250 |
| COc1cc2ccc(Br)cc2o1 + Cl → COc1cc2ccc(Cl)cc2o1 + Br | 0.050 | 0.050 |
| COc1cc2ccc(Br)cc2o1 + ClCl → ClCOc1cc2ccc(Br)cc2o1 + Cl | -1.228 | -1.188 |
| COc1cc2ccc(Br)cc2o1 + ClCl → COc1cc2ccc(Br)c(Cl)c2o1 + Cl | -1.117 | -1.091 |
| COc1cc2ccc(Br)cc2o1 + O[N+](=O)[O-] → COc1cc2ccc(Br)c([N+](=O)[O-])c2o1 + O | -0.868 | -0.820 |
| COc1cc2ccc(Br)cc2o1 + ClCl → COc1cc2cc(Cl)c(Br)cc2o1 + Cl | -1.161 | -1.137 |
| COc1cc2ccc(C#N)cc2o1 + C → C#N + COc1cc2ccc(C)cc2o1 | 0.438 | 0.391 |
| COc1cc2ccc(C#N)cc2o1 + O[N+](=O)[O-] → COc1cc2c([N+](=O)[O-])cc(C#N)cc2o1 + O | -1.265 | -1.202 |
| COc1cc2ccc(C#N)cc2o1 + ClCl → COc1cc2c(Cl)cc(C#N)cc2o1 + Cl | -1.246 | -1.226 |
| COc1cc2ccc(C#N)cc2o1 + ClCl → COc1oc2cc(C#N)ccc2c1Cl + Cl | -1.027 | -1.029 |
| COc1cc2ccc(C#N)cc2o1 + ClCl → N#Cc1ccc2cc(OCCl)oc2c1 + Cl | -1.213 | -1.176 |
| COc1cc2ccc(C#N)cc2o1 + O[N+](=O)[O-] → COc1cc2cc([N+](=O)[O-])c(C#N)cc2o1 + O | -1.044 | -0.981 |
| COc1cc2ccc(C#N)cc2o1 + O → COc1cc2ccc(C(N)=O)cc2o1 | -0.751 | -0.255 |
| COc1cc2ccc(C(C)(C)C)cc2o1 + ClCl → COc1cc2ccc(C(C)(C)CCl)cc2o1 + Cl | -1.251 | -1.219 |
| COc1cc2ccc(C(C)(C)C)cc2o1 + O[N+](=O)[O-] → COc1cc2c([N+](=O)[O-])cc(C(C)(C)C)cc2o1 + O | -1.408 | -1.342 |
| COc1cc2ccc(C(C)(C)C)cc2o1 + O[N+](=O)[O-] → COc1cc2ccc(C(C)(C)C)c([N+](=O)[O-])c2o1 + O | -0.897 | -0.831 |
| COc1cc2ccc(C(C)(C)C)cc2o1 + C → CC + COc1cc2ccc(C(C)C)cc2o1 | 0.165 | 0.090 |
| COc1cc2ccc(C(C)(C)C)cc2o1 + ClCl → CC(C)(C)c1ccc2cc(OCCl)oc2c1 + Cl | -1.242 | -1.203 |
| COc1cc2ccc(C(C)(C)C)cc2o1 + ClCl → COc1oc2cc(C(C)(C)C)ccc2c1Cl + Cl | -1.053 | -1.055 |
| COc1cc2ccc(C(C)(C)C)cc2o1 + ClCl → COc1cc2ccc(C(C)(C)C)c(Cl)c2o1 + Cl | -1.055 | -1.017 |
| COc1cc2ccc(C(C)=O)cc2o1 + O[N+](=O)[O-] → COc1cc2ccc(C(C)=O)c([N+](=O)[O-])c2o1 + O | -0.853 | -0.794 |
| COc1cc2ccc(C(C)=O)cc2o1 + O[N+](=O)[O-] → COc1oc2cc(C(C)=O)ccc2c1[N+](=O)[O-] + O | -1.130 | -1.081 |
| COc1cc2ccc(C(C)=O)cc2o1 + C → CC=O + COc1cc2ccc(C)cc2o1 | 0.504 | 0.375 |
| COc1cc2ccc(C(C)=O)cc2o1 + NO → COc1cc2ccc(C(C)=NO)cc2o1 + O | -0.393 | -0.340 |
| COc1cc2ccc(C(C)=O)cc2o1 + [H][H] → COc1cc2ccc(C(C)O)cc2o1 | -0.486 | -0.109 |
| COc1cc2ccc(C(C)=O)cc2o1 + C#N → COc1cc2ccc(C(C)(O)C#N)cc2o1 | -0.311 | 0.188 |
| COc1cc2ccc(C(C)=O)cc2o1 + CN → CN=C(C)c1ccc2cc(OC)oc2c1 + O | 0.044 | 0.099 |
| COc1cc2ccc(C(C)=O)cc2o1 + ClCl → CC(=O)c1ccc2cc(OCCl)oc2c1 + Cl | -1.224 | -1.185 |
| COc1cc2ccc(C(F)(F)F)cc2o1 + O[N+](=O)[O-] → COc1cc2cc([N+](=O)[O-])c(C(F)(F)F)cc2o1 + O | -0.975 | -0.903 |
| COc1cc2ccc(C(F)(F)F)cc2o1 + ClCl → COc1cc2ccc(C(F)(F)F)c(Cl)c2o1 + Cl | -1.061 | -1.031 |
| COc1cc2ccc(C(F)(F)F)cc2o1 + O[N+](=O)[O-] → COc1cc2ccc(C(F)(F)F)c([N+](=O)[O-])c2o1 + O | -0.806 | -0.745 |
| COc1cc2ccc(C(F)(F)F)cc2o1 + ClCl → FC(F)(F)c1ccc2cc(OCCl)oc2c1 + Cl | -1.219 | -1.180 |
| COc1cc2ccc(C(F)(F)F)cc2o1 + C → COc1cc2ccc(C)cc2o1 + FC(F)F | 0.274 | 0.165 |
| COc1cc2ccc(C(F)(F)F)cc2o1 + ClCl → COc1cc2c(Cl)cc(C(F)(F)F)cc2o1 + Cl | -1.260 | -1.237 |
| COc1cc2ccc(C3CC3)cc2o1 + O[N+](=O)[O-] → COc1cc2ccc(C3CC3)c([N+](=O)[O-])c2o1 + O | -1.052 | -0.996 |
| COc1cc2ccc(C3CC3)cc2o1 + ClCl → COc1cc2c(Cl)cc(C3CC3)cc2o1 + Cl | -1.305 | -1.284 |
| COc1cc2ccc(C3CC3)cc2o1 + ClCl → COc1cc2ccc(C3CC3Cl)cc2o1 + Cl | -1.212 | -1.190 |
| COc1cc2ccc(C3CC3)cc2o1 + O[N+](=O)[O-] → COc1oc2cc(C3CC3)ccc2c1[N+](=O)[O-] + O | -1.160 | -1.108 |
| COc1cc2ccc(C3CC3)cc2o1 + ClCl → ClCOc1cc2ccc(C3CC3)cc2o1 + Cl | -1.240 | -1.204 |
| COc1cc2ccc(C3CC3)cc2o1 + ClCl → COc1cc2ccc(C3CC3)c(Cl)c2o1 + Cl | -1.187 | -1.166 |
| COc1cc2ccc(C3CC3)cc2o1 + [H][H] → CCCc1ccc2cc(OC)oc2c1 | -1.552 | -1.213 |
| COc1cc2ccc(C3CC3)cc2o1 + [H][H] → COc1cc2ccc(C(C)C)cc2o1 | -1.591 | -1.249 |